## Heart of single atoms of S and Zn, Zn14S6, computed

Start (Å):
Zn (0.04, 2.38, 0.01); Zn (0.89, 4.40, -0.05); Zn (2.89, 5.36, -0.06); Zn (5.16, 5.27, 0.03); Zn (6.79, 3.91, -0.06); Zn (7.44, 1.71, 0.03); Zn (6.70, -0.29, -0.06); S (5.38, -2.25, 0.06); S (3.64, -3.66, -0.07); S (2.01, -5.25, 0.11); Zn (0.55, -6.86, -0.10); Zn (-2.00, -5.19, -0.01); Zn (-3.61, -3.70, 0.11); Zn (-5.29, -2.11, -0.06); S (-6.66, -0.36, 0.05); Zn (-7.47, 1.77, 0.11); Zn (-6.85, 3.97, -0.01); S (-5.15, 5.21, 0.04); S (-2.86, 5.52, 0.04); Zn (-1.01, 4.29, -0.02)

Relaxed: Zn14S6
Energy released: 13.0 eV, ±2%

Heated to 2200 K, 1.5 ps at each temperature: Zn10S6 and 4 Zn

* * *

## Ladder of single atoms of Cl, Na and O, Na5Cl5O6

Start (Å):
O (-0.03, 0.06, 0.04); Cl (-0.08, 3.50, 0.02); O (-0.02, 5.31, -0.04); Na (0.13, 7.15, -0.03); Cl (-0.03, 8.99, -0.00); O (0.05, 10.77, 0.02); Na (3.76, -0.04, 0.03); Cl (3.62, 1.93, -0.07); O (3.66, 3.60, 0.08); Na (3.79, 5.43, 0.05); Cl (3.85, 7.21, -0.03); O (3.81, 9.06, -0.14); Na (3.82, 10.76, -0.07); Cl (1.84, 2.03, -0.00); O (1.87, 5.69, -0.03); Na (1.87, 9.16, -0.08)

Relaxed: Na5Cl5O6
Energy released: 570 kcal/mol, ±2%

Heated to 2200 K, 1.5 ps at each temperature: Na5Cl5O2 and 2 O2

* * *

## Spiral of single atoms of Ca and F, Ca15F14

Start (Å):
Ca (-0.56, 1.18, -0.01); Ca (-1.94, -0.16, 0.07); Ca (-1.50, -1.97, 0.03); Ca (0.17, -2.96, 0.05); Ca (2.18, -2.47, 0.03); F (3.63, -1.26, 0.06); F (4.01, 0.83, -0.02); Ca (3.35, 2.77, -0.04); F (1.89, 4.13, -0.02); Ca (-0.01, 4.90, 0.07); Ca (-1.96, 4.77, 0.03); F (-3.82, 3.82, -0.05); Ca (-5.12, 2.37, 0.02); F (-5.80, 0.48, 0.09); F (-5.94, -1.67, 0.08); Ca (-5.30, -3.68, -0.05); F (-4.03, -5.21, 0.00); F (-2.26, -6.31, 0.00); F (-0.30, -6.97, -0.06); Ca (1.70, -7.03, -0.02); F (3.72, -6.33, 0.01); Ca (5.44, -5.12, 0.07); Ca (6.79, -3.54, 0.01); F (7.71, -1.56, -0.08); Ca (7.89, 0.25, 0.04); Ca (7.89, 2.51, 0.05); F (6.98, 4.39, 0.15); F (5.88, 5.91, -0.02); F (4.49, 7.57, -0.03)

Relaxed: Ca15F14
Energy released: 1493 kcal/mol, ±2%

Relaxed positions (Å):
Ca (-0.80, -0.87, -1.44); Ca (-4.42, 0.44, -0.09); Ca (-3.25, -3.21, 0.67); Ca (0.27, -4.41, 0.30); Ca (2.67, -1.13, 0.41); F (4.54, 0.03, 0.85); F (7.01, 0.56, -0.20); Ca (5.29, 1.99, -0.04); F (3.94, 2.29, -1.68); Ca (1.91, 1.84, -2.14); Ca (-1.60, 2.92, -2.05); F (-3.23, 4.27, -2.37); Ca (-4.76, 3.85, -0.96); F (-5.77, 2.04, -0.52); F (-8.74, -2.79, 1.23); Ca (-6.78, -2.56, 1.01); F (-5.18, -4.01, 0.98); F (-1.65, -4.50, 1.22); F (0.46, -6.06, -1.07); Ca (2.36, -6.97, -0.92); F (4.40, -6.33, -0.87); Ca (4.54, -4.66, 0.46); Ca (6.39, -1.32, 0.93); F (8.27, -0.74, 1.79); Ca (8.82, 1.19, 1.02); Ca (7.18, 4.46, 2.09); F (7.48, 6.20, 3.02); F (5.36, 3.73, 1.18); F (0.48, 3.40, -2.32)

* * *

## Wheel of single atoms of B and N, B13N13

Start (Å):
B (4.32, 1.54, 0.04); N (3.50, 2.95, -0.11); B (2.37, 4.06, -0.04); N (0.69, 4.60, 0.09); B (-0.66, 4.57, -0.10); N (-2.16, 4.19, 0.04); B (-3.53, 2.92, -0.10); N (-4.32, 1.54, 0.05); B (-4.74, 0.01, -0.15); N (-4.19, -1.50, 0.02); B (-3.43, -2.86, -0.02); N (-2.35, -4.16, -0.05); B (-0.86, -4.54, 0.02); N (0.77, -4.48, 0.05); B (2.22, -4.21, -0.00); N (3.50, -2.91, -0.05); B (4.29, -1.63, 0.04); N (-3.16, -0.06, 0.02); B (-1.54, -0.02, 0.07); N (0.13, -0.02, -0.03); B (1.48, 0.02, 0.03); N (3.04, -0.08, 0.10); B (0.01, -3.24, 0.00); N (0.03, -1.49, -0.06); B (-0.00, 1.55, -0.01); N (-0.14, 3.17, 0.17)

Relaxed: B13N13
Energy released: 4970 kJ/mol, ±2%

Relaxed positions (Å):
B 3.51 0.93 1.17
N 3.16 2.18 1.47
B 2.15 2.99 1.14
N 1.15 3.85 0.89
B -1.16 3.48 0.16
N -2.45 3.49 0.27
B -3.08 2.29 0.35
N -3.62 1.11 0.41
B -3.14 -0.10 -0.12
N -3.45 -1.43 0.32
B -2.95 -2.57 0.54
N -2.24 -3.77 0.67
B -1.05 -3.91 0.25
N 0.19 -3.77 -0.44
B 1.39 -3.28 0.09
N 2.45 -2.63 0.40
B 2.58 -1.30 0.28
N -2.15 -0.01 -1.19
B -0.80 -0.23 -1.41
N 0.27 0.73 -1.08
B 1.57 0.79 -0.48
N 2.62 0.02 0.16
B -0.13 -2.68 -1.36
N -0.37 -1.55 -1.84
B 0.62 2.03 -0.57
N 0.19 3.27 -0.04

* * *

## Wheel of single atoms of Cl, Na and O, Na4Cl18O5

Start (Å):
Cl 5.64 -0.05 0.06
Cl 5.00 1.90 0.01
Cl 4.24 3.52 -0.03
Cl 2.72 4.95 -0.01
Cl 0.99 5.49 -0.03
Cl -0.99 5.45 0.06
Cl -2.77 4.87 -0.00
Cl -4.22 3.50 -0.04
Cl -5.13 1.92 0.02
Cl -5.68 -0.09 0.03
Cl -5.10 -1.93 0.01
Cl -4.14 -3.56 -0.01
Cl -2.74 -4.90 -0.05
Cl -0.87 -5.25 0.05
Cl 0.96 -5.36 -0.07
Cl 2.79 -4.87 0.05
Cl 4.25 -3.51 -0.08
Cl 5.13 -1.88 -0.05
O -3.82 0.11 0.03
O -1.83 0.08 0.08
O 0.01 0.08 0.06
O 1.78 0.06 0.03
O 3.81 0.02 0.05
Na -0.02 -3.71 -0.01
Na -0.03 -1.93 0.06
Na 0.08 1.97 -0.02
Na 0.08 3.91 -0.04

Relaxed: Na3Cl9O5, NaCl7 and Cl2 (chlorine)
Energy released: 1335 kcal/mol, ±2%

Relaxed positions (Å):
Cl (2.42, -0.64, 0.91); Cl (3.75, 4.33, 1.69); Cl (3.75, 5.90, 0.37); Cl (3.72, 7.95, -1.40); Cl (2.01, 9.18, -0.61); Cl (0.13, 10.36, 0.16); Cl (-0.65, 5.42, -0.71); Cl (-2.20, 3.25, -0.41); Cl (-3.29, 1.53, -0.17); Cl (-6.22, -1.13, 0.07); Cl (-5.82, -3.03, 0.50); Cl (-3.20, -4.93, 0.32); Cl (-2.31, -6.76, 0.25); Cl (-0.93, -9.12, -0.02); Cl (1.75, -8.99, 0.43); Cl (3.75, -8.56, 0.60); Cl (2.64, -5.66, 0.34); Cl (1.65, -3.92, 0.18); O (-2.95, -1.72, -0.78); O (-1.76, -1.56, -0.64); O (0.90, 2.20, 0.70); O (1.16, 1.95, -0.60); O (1.01, -1.08, 0.40); Na (0.27, -6.99, -0.61); Na (-0.58, 0.69, -0.05); Na (1.55, 4.15, -0.24); Na (-0.40, 7.95, -0.53)

Heated to 2200 K, 1.5 ps at each temperature: Na3Cl3O, NaCl3, 6 Cl2 (chlorine) and 2 O2 (oxygen)

* * *

## Wheel of single atoms of H, O and S, H10S9O8

Start (Å):
S 4.39 0.16 -0.03
S 3.84 1.35 -0.05
H 3.27 2.80 0.05
H 2.29 3.81 -0.08
O 0.76 4.24 -0.08
O -0.69 4.14 -0.02
S -2.11 3.78 0.09
H -3.20 2.57 -0.10
S -4.04 1.47 0.10
O -4.29 0.11 -0.02
S -3.99 -1.52 0.07
S -3.24 -2.74 -0.06
O -2.16 -3.70 -0.00
H -0.72 -4.22 0.01
O 0.78 -4.08 0.04
S 2.19 -3.75 0.06
O 3.19 -2.67 0.01
H 3.92 -1.44 0.08
O -2.92 -0.02 0.16
S -1.49 -0.04 0.02
H -0.04 0.20 -0.02
H 1.38 0.08 0.10
H 2.88 0.09 -0.04
S 0.08 -2.83 -0.06
O -0.02 -1.46 0.10
H 0.11 1.48 0.07
H 0.08 2.95 -0.03

Relaxed: HS3O2, H2S2O2, HS2, 2 SO2 (sulfur dioxide) and 3 H2 (hydrogen)
Energy released: 1701 kcal/mol, ±2%

Heated to 2200 K, 1.5 ps at each temperature: HS3, 3 HSO, S2O, SO2 (sulfur dioxide), 3 H2 and O2 (oxygen)